**Enthalpies of isomers (computed, gas phase, 298.15 K)**

C5H5NO3 (±0.8 kJ/mol)

{"isomer": "C#C[C@@H](O)/C=C/[N+](=O)[O-]", "relative_enthalpy_kj_per_mol": 0.0}
{"isomer": "C#C[C@@H](O)/C=C\\[N+](=O)[O-]", "relative_enthalpy_kj_per_mol": 9.9}

C11H10OS (±2 kJ/mol)

{"isomer": "Oc1cscc1Cc1ccccc1", "relative_enthalpy_kj_per_mol": 0.0}
{"isomer": "OCc1ccc(-c2ccccc2)s1", "relative_enthalpy_kj_per_mol": 3.4}
{"isomer": "OCc1cscc1-c1ccccc1", "relative_enthalpy_kj_per_mol": 4.5}
{"isomer": "COc1cscc1-c1ccccc1", "relative_enthalpy_kj_per_mol": 40.3}
{"isomer": "CSc1cocc1-c1ccccc1", "relative_enthalpy_kj_per_mol": 48.5}
{"isomer": "Sc1cocc1Cc1ccccc1", "relative_enthalpy_kj_per_mol": 49.6}
{"isomer": "C#Cc1ccc(SC)cc1C(C)=O", "relative_enthalpy_kj_per_mol": 147.5}
{"isomer": "C#Cc1cc(SC)ccc1C(C)=O", "relative_enthalpy_kj_per_mol": 148.4}

C4H5N3O3 (±1.9 kJ/mol)

{"isomer": "N#CCN(C(N)=O)C(=O)O", "relative_enthalpy_kj_per_mol": 0.0}
{"isomer": "COC(=O)n1ncnc1O", "relative_enthalpy_kj_per_mol": 122.1}
{"isomer": "CC(=O)ONC(=O)NC#N", "relative_enthalpy_kj_per_mol": 234.9}
{"isomer": "COC(=O)CC(=O)N=[N+]=[N-]", "relative_enthalpy_kj_per_mol": 245.8}
{"isomer": "CC(=O)Nc1onnc1O", "relative_enthalpy_kj_per_mol": 254.8}
{"isomer": "N#CCNC(=O)C[N+](=O)[O-]", "relative_enthalpy_kj_per_mol": 385.7}
{"isomer": "O=[N+]([O-])c1nc(CO)c[nH]1", "relative_enthalpy_kj_per_mol": 408.7}
{"isomer": "O=[N+]([O-])c1cc(CO)[nH]n1", "relative_enthalpy_kj_per_mol": 457.3}
{"isomer": "COc1cc([N+](=O)[O-])n[nH]1", "relative_enthalpy_kj_per_mol": 490.3}
{"isomer": "NCc1oncc1[N+](=O)[O-]", "relative_enthalpy_kj_per_mol": 540.0}
{"isomer": "NCc1cc([N+](=O)[O-])no1", "relative_enthalpy_kj_per_mol": 557.0}
{"isomer": "NCc1cc([N+](=O)[O-])on1", "relative_enthalpy_kj_per_mol": 561.4}

C7H14O (±0.8 kJ/mol)

{"isomer": "C[C@@H]1CCCC[C@H]1O", "relative_enthalpy_kj_per_mol": 0.0}
{"isomer": "C[C@@H]1CCCC[C@@H]1O", "relative_enthalpy_kj_per_mol": 2.8}